## Bonds broken and formed (calculated, isolated molecules, 298.15 K, bond dissociation enthalpies in kcal/mol, from a machine-learned potential, ±0.5 kcal/mol)

O=C(O)CNCO + Br → OCBr + NCC(=O)O; broken C-N in O=C(O)CNCO 86.4, Br-H in Br 87.2; formed C-Br in OCBr 68.7, N-H in NCC(=O)O 100.9; ΔH 173.6 - 169.6 = 4.0 kcal/mol

COc1ccc(CC(=O)OC(C)=O)cc1 + ClCl → Cl + COc1ccc(CC(=O)OC(C)=O)c(Cl)c1; broken H-C in COc1ccc(CC(=O)OC(C)=O)cc1 112.8, Cl-Cl in ClCl 57.8; formed H-Cl in Cl 103.0, C-Cl in COc1ccc(CC(=O)OC(C)=O)c(Cl)c1 97.5; ΔH 170.6 - 200.5 = -29.9 kcal/mol

Cc1n[nH]c(C)n1 + S → CS + Cc1ncn[nH]1; broken C-C in Cc1n[nH]c(C)n1 112.2, S-H in S 90.9; formed C-S in CS 74.4, C-H in Cc1ncn[nH]1 118.6; ΔH 203.1 - 193.0 = 10.1 kcal/mol